# Calculated electron affinities of radicals (gas phase, 298.15 K, ±0.5 kcal/mol)

radical,anion,electron affinity (kcal/mol)
C=CCCC([NH])CC,C=CCCC([NH-])CC,24.4
O=C([CH]CO)NCCl,O=C([CH-]CO)NCCl,52.5
COP(=O)(O)OC[S],COP(=O)(O)OC[S-],63.2
O=C(CCO)[N]CCl,O=C(CCO)[N-]CCl,83.2
COP([O])(=O)OCS,COP(=O)([O-])OCS,106.0